Heats of reaction (calculated, isolated molecules, 298.15 K, ±0.5 to 1.3 kcal/mol)

reaction: type; ΔH (kcal/mol); Gibbs energy of reaction (kcal/mol)
CC#CC1C(=O)NC1C(C)(C)C + C -> CC#CC1C(=O)NC1C + CC(C)C: exchange of groups with methane; 5.2; 3.0
CC#CC1C(=O)NC1C(C)(C)C + ClCl -> CC#CC1C(=O)NC1(Cl)C(C)(C)C + Cl: chlorination of a saturated carbon; -29.9; -28.8
CC#CC1C(=O)NC1C(C)(C)C + [H][H] -> CC=CC1C(=O)NC1C(C)(C)C: hydrogenation of the C#C bond to C=C; -39.9; -30.2
CC#CC1C(=O)NC1C(C)(C)C + C -> C#CC + CC1C(=O)NC1C(C)(C)C: exchange of groups with methane; 4.4; 4.1
CC#CC1C(=O)NC1C(C)(C)C + ClCl -> CC#CC1C(=O)NC1C(C)(C)CCl + Cl: chlorination of a saturated carbon; -28.5; -27.6
COC1CCSC1 + OO -> COC1CCS(=O)C1 + O: oxidation of the sulfur atom with hydrogen peroxide; -51.9; -50.6
COC1CCSC1 + ClCl -> COC1CSCC1Cl + Cl: chlorination of a saturated carbon; -29.7; -29.1
COC1CCSC1 + ClCl -> ClCOC1CCSC1 + Cl: chlorination of a saturated carbon; -32.4; -31.7
C[Si](C)(C)NC(=O)C(=CNO)c1onnc1C(=O)COC(F)(F)F + Br -> C[Si](C)(C)NC(=O)C(Br)(CNO)c1onnc1C(=O)COC(F)(F)F: addition of hydrogen bromide to the C=C bond; 2.0; 13.4
C[Si](C)(C)NC(=O)C(=CNO)c1onnc1C(=O)COC(F)(F)F + Br -> C[Si](C)(C)NC(=O)C(c1onnc1C(=O)COC(F)(F)F)C(Br)NO: addition of hydrogen bromide to the C=C bond; -5.3; 5.3
C[Si](C)(C)NC(=O)C(=CNO)c1onnc1C(=O)COC(F)(F)F + O -> C[Si](C)(C)NC(=O)C(c1onnc1C(=O)COC(F)(F)F)C(O)NO: addition of water to the C=C bond; -2.7; 8.1
C[Si](C)(C)NC(=O)C(=CNO)c1onnc1C(=O)COC(F)(F)F + O -> C[Si](C)(C)NC(=O)C(=CNO)c1onnc1C(O)(O)COC(F)(F)F: hydration of the carbonyl group; -2.7; 8.8
C[Si](C)(C)NC(=O)C(=CNO)c1onnc1C(=O)COC(F)(F)F + C=CC=C -> C[Si](C)(C)NC(=O)C1(c2onnc2C(=O)COC(F)(F)F)CC=CCC1NO: Diels-Alder reaction with 1,3-butadiene; -24.6; -9.2
C[Si](C)(C)NC(=O)C(=CNO)c1onnc1C(=O)COC(F)(F)F + O -> C[Si](C)(C)NC(=O)C(O)(CNO)c1onnc1C(=O)COC(F)(F)F: addition of water to the C=C bond; 1.0; 13.2
C[Si](C)(C)NC(=O)C(=CNO)c1onnc1C(=O)COC(F)(F)F + C#N -> C[Si](C)(C)NC(=O)C(=CNO)c1onnc1C(O)(C#N)COC(F)(F)F: addition of hydrogen cyanide to the carbonyl group; 0.6; 11.4
C[Si](C)(C)NC(=O)C(=CNO)c1onnc1C(=O)COC(F)(F)F + [H][H] -> C[Si](C)(C)NC(=O)C(=CNO)c1onnc1C(O)COC(F)(F)F: hydrogenation of the C=O bond; -9.4; -0.6
C1=C(C2CCC2)CCC1 + [H][H] -> CCCCC1=CCCC1: opening of the four-membered ring with hydrogen; -33.9; -26.7
C1=C(C2CCC2)CCC1 + ClCl -> ClC1CCC=C1C1CCC1 + Cl: chlorination of a saturated carbon; -32.3; -31.7
C1=C(C2CCC2)CCC1 + [H][H] -> C1CCC(C2CCC2)C1: hydrogenation of the C=C bond; -24.5; -15.6
C1=C(C2CCC2)CCC1 + Cl -> ClC1(C2CCC2)CCCC1: addition of hydrogen chloride to the C=C bond; -15.2; -3.9
C1=C(C2CCC2)CCC1 + Br -> BrC1(C2CCC2)CCCC1: addition of hydrogen bromide to the C=C bond; -16.9; -5.5
C1=C(C2CCC2)CCC1 + Cl -> ClC1CCCC1C1CCC1: addition of hydrogen chloride to the C=C bond; -13.1; -2.1
C1=C(C2CCC2)CCC1 + [H][H] -> CCC(C)C1=CCCC1: opening of the four-membered ring with hydrogen; -35.1; -27.7
C1=C(C2CCC2)CCC1 + ClCl -> ClC1C=C(C2CCC2)CC1 + Cl: chlorination of a saturated carbon; -31.9; -31.2
BrC1CCCCO1 + ClCl -> ClC1CCCOC1Br + Cl: chlorination of a saturated carbon; -29.6; -29.0
BrC1CCCCO1 + N -> NC1CCCCO1 + Br: exchange of bromine for amino; 1.1; 1.7
BrC1CCCCO1 + Cl -> ClC1CCCCO1 + Br: exchange of bromine for chlorine; 1.8; 1.8
BrC1CCCCO1 + ClCl -> ClC1CCCC(Br)O1 + Cl: chlorination of a saturated carbon; -30.2; -29.6
BrC1CCCCO1 -> C1=COCCC1 + Br: loss of hydrogen bromide; 17.1; 6.0
CN(C)C1CCOCS1 + OO -> CN(C)C1CCOCS1=O + O: oxidation of the sulfur atom with hydrogen peroxide; -49.2; -48.1
CN(C)C1CCOCS1 + ClCl -> CN(CCl)C1CCOCS1 + Cl: chlorination of a saturated carbon; -32.3; -31.6
CN(C)C1CCOCS1 + ClCl -> CN(C)C1(Cl)CCOCS1 + Cl: chlorination of a saturated carbon; -32.9; -31.9
CC(=O)OC(CC#N)N=O + ClCl -> N#CCC(N=O)OC(=O)CCl + Cl: chlorination of a saturated carbon; -21.9; -21.0
CC(=O)OC(CC#N)N=O + O -> CC(=O)O + N#CCC(O)N=O: hydrolysis of the C(=O)-O bond; -0.3; -1.7
CC(=O)OC(CC#N)N=O + ClCl -> CC(=O)OC(N=O)C(Cl)C#N + Cl: chlorination of a saturated carbon; -21.0; -20.3
CC(=O)OC(CC#N)N=O + C -> CC(=O)OCN=O + CCC#N: exchange of groups with methane; 3.4; 1.4
CC(=O)OC(CC#N)N=O + O -> CC(=O)OC(CC(N)=O)N=O: addition of water to the C≡N bond; -19.8; -8.9
CC(=O)OC(CC#N)N=O + C -> C#N + CCC(N=O)OC(C)=O: exchange of groups with methane; 5.8; 5.5
FC(F)(F)c1cc2ccc(S)cc2o1 + C -> Cc1cc2ccc(S)cc2o1 + FC(F)F: exchange of groups with methane; -0.7; -2.8
FC(F)(F)c1cc2ccc(S)cc2o1 + ClCl -> FC(F)(F)c1cc2cc(Cl)c(S)cc2o1 + Cl: chlorination of the aromatic ring; -28.0; -27.4
FC(F)(F)c1cc2ccc(S)cc2o1 + ClCl -> FC(F)(F)c1cc2ccc(S)c(Cl)c2o1 + Cl: chlorination of the aromatic ring; -27.3; -26.4
FC(F)(F)c1cc2ccc(S)cc2o1 + O[N+](=O)[O-] -> O=[N+]([O-])c1c(S)ccc2cc(C(F)(F)F)oc12 + O: nitration of the aromatic ring with nitric acid; -22.1; -20.1
FC(F)(F)c1cc2ccc(S)cc2o1 + O[N+](=O)[O-] -> O=[N+]([O-])c1cc2cc(C(F)(F)F)oc2cc1S + O: nitration of the aromatic ring with nitric acid; -25.7; -23.8
COc1ccnc(C(=O)O)c1 + ClCl -> COc1cc(Cl)nc(C(=O)O)c1 + Cl: chlorination of the aromatic ring; -29.5; -29.0
COc1ccnc(C(=O)O)c1 + O[N+](=O)[O-] -> COc1cc(C(=O)O)ncc1[N+](=O)[O-] + O: nitration of the aromatic ring with nitric acid; -21.2; -20.0
COc1ccnc(C(=O)O)c1 -> COc1ccncc1 + O=C=O: loss of carbon dioxide; -1.6; -12.6
COc1ccnc(C(=O)O)c1 + CO -> COC(=O)c1cc(OC)ccn1 + O: esterification with methanol; -0.8; 0.1
COc1ccnc(C(=O)O)c1 + CN -> CNC(=O)c1cc(OC)ccn1 + O: condensation of the acid with methylamine; -9.3; -9.0
COc1ccnc(C(=O)O)c1 + O[N+](=O)[O-] -> COc1ccnc(C(=O)O)c1[N+](=O)[O-] + O: nitration of the aromatic ring with nitric acid; -17.0; -15.7
COc1ccnc(C(=O)O)c1 + ClCl -> COc1cc(C(=O)O)ncc1Cl + Cl: chlorination of the aromatic ring; -26.3; -25.8
CN(C)C1CCC(S(C)(=O)=O)C1=O + O -> CN(C)C1CCC(S(C)(=O)=O)C1(O)O: hydration of the carbonyl group; -9.3; 2.9
CN(C)C1CCC(S(C)(=O)=O)C1=O + NO -> CN(C)C1CCC(S(C)(=O)=O)C1=NO + O: oxime formation; -13.3; -11.1
CN(C)C1CCC(S(C)(=O)=O)C1=O + CN -> CN=C1C(N(C)C)CCC1S(C)(=O)=O + O: imine formation with methylamine; -2.7; -1.4
CN(C)C1CCC(S(C)(=O)=O)C1=O + ClCl -> CN(C)C1CCC(S(=O)(=O)CCl)C1=O + Cl: chlorination of a saturated carbon; -22.5; -21.7
CN(C)C1CCC(S(C)(=O)=O)C1=O + [H][H] -> CN(C)C1CCC(S(C)(=O)=O)C1O: hydrogenation of the C=O bond; -18.3; -9.3
CN(C)C1CCC(S(C)(=O)=O)C1=O + ClCl -> CN(CCl)C1CCC(S(C)(=O)=O)C1=O + Cl: chlorination of a saturated carbon; -33.6; -32.9
CN(C)C1CCC(S(C)(=O)=O)C1=O + C#N -> CN(C)C1CCC(S(C)(=O)=O)C1(O)C#N: addition of hydrogen cyanide to the carbonyl group; -10.6; 1.0
CN(C)C1CCC(S(C)(=O)=O)C1=O + CO -> COC1(O)C(N(C)C)CCC1S(C)(=O)=O: addition of methanol to the carbonyl group; -9.8; 4.0
CN(CF)C(=O)CS(C)(=O)=O + C -> CCS(C)(=O)=O + CN(C=O)CF: exchange of groups with methane; 5.3; 2.8
CN(CF)C(=O)CS(C)(=O)=O + ClCl -> CN(CF)C(=O)CS(=O)(=O)CCl + Cl: chlorination of a saturated carbon; -20.3; -19.2
CN(CF)C(=O)CS(C)(=O)=O + C -> CC(=O)N(C)CF + CS(C)(=O)=O: exchange of groups with methane; 1.7; -0.3
CN(CF)C(=O)CS(C)(=O)=O + ClCl -> CS(=O)(=O)CC(=O)N(CF)CCl + Cl: chlorination of a saturated carbon; -28.5; -27.2
CN(CF)C(=O)CS(C)(=O)=O + O -> CNCF + CS(=O)(=O)CC(=O)O: hydrolysis of the C(=O)-N bond; 5.3; 4.0